Electron affinities of radicals, computed (gas phase, 298.15 K, ±0.5 kcal/mol):

radical: anion | electron affinity (kcal/mol)
COC1[N]C1CF: COC1[N-]C1CF | 39.8
COCC1[N]C1C(C)=O: COCC1[N-]C1C(C)=O | 35.6
COCC1N[C]1C(C)=O: COCC1N[C-]1C(C)=O | 39.0
[CH2]C(=O)C1NC1COC: [CH2-]C(=O)C1NC1COC | 52.3
COCC1[N]C1CCl: COCC1[N-]C1CCl | 39.3
COCC1[N]C1N(C)C: COCC1[N-]C1N(C)C | 32.2
COCC1[N]C1[N+](=O)[O-]: COCC1[N-]C1[N+](=O)[O-] | 56.9
[CH2]S(=O)(=O)C1NC1C=O: [CH2-]S(=O)(=O)C1NC1C=O | 64.8
CS(=O)(=O)[C]1NC1C=O: CS(=O)(=O)[C-]1NC1C=O | 60.2
CS(=O)(=O)C1[N]C1C=O: CS(=O)(=O)C1[N-]C1C=O | 63.4
CS(=O)(=O)C1N[C]1C=O: CS(=O)(=O)C1N[C-]1C=O | 54.3
[CH2]S(=O)C1NC1[N+](=O)[O-]: [CH2-]S(=O)C1NC1[N+](=O)[O-] | 60.5
CS(=O)[C]1NC1[N+](=O)[O-]: CS(=O)[C-]1NC1[N+](=O)[O-] | 60.8
CS(=O)C1[N]C1[N+](=O)[O-]: CS(=O)C1[N-]C1[N+](=O)[O-] | 70.9
CSC1[N]C1C: CSC1[N-]C1C | 35.5